Geometry, computed (gas phase, Å, at the energy minimum)

**c1nc(OC[C@@H]2CO[C@@H]3CCCCC[C@H]23)co1, C13H19NO3**

36
c1nc(OC[C@@H]2CO[C@@H]3CCCCC[C@H]23)co1 C13H19NO3
C 2.6844 3.3401 -2.2671
N 2.0474 3.1384 -1.1597
C 2.5789 1.9536 -0.6877
O 2.2215 1.3931 0.4767
C 0.9976 1.8698 1.0507
C -0.2154 1.3973 0.2829
C -1.5229 1.7712 0.9804
O -2.4681 0.7699 0.6219
C -1.8546 -0.1733 -0.2633
C -2.5787 -1.4949 -0.0904
C -1.8072 -2.7110 -0.6023
C -0.8691 -3.2983 0.4497
C 0.3451 -2.4464 0.8045
C 0.0620 -1.0051 1.2325
C -0.3595 -0.1185 0.0617
C 3.5174 1.4964 -1.5515
O 3.5920 2.4061 -2.5799
H 2.5653 4.1593 -2.9524
H 1.0180 2.9584 1.0992
H 1.0016 1.4737 2.0634
H -0.2005 1.8719 -0.7002
H -1.8878 2.7528 0.6745
H -1.4120 1.7690 2.0693
H -1.9845 0.1751 -1.2970
H -3.5432 -1.4147 -0.5929
H -2.7955 -1.6231 0.9719
H -2.5200 -3.4839 -0.8931
H -1.2485 -2.4556 -1.5082
H -0.5127 -4.2734 0.1103
H -1.4532 -3.4828 1.3562
H 1.0236 -2.4144 -0.0539
H 0.8907 -2.9505 1.6049
H 0.9835 -0.6112 1.6619
H -0.6933 -0.9787 2.0239
H 0.2249 -0.4103 -0.8139
H 4.1729 0.6500 -1.5828

Rotational constants (GHz): 0.838, 0.268, 0.240

**c1nc(OC[C@@H]2CO[C@H]3CCCCC[C@@H]23)co1, C13H19NO3**

36
c1nc(OC[C@@H]2CO[C@H]3CCCCC[C@@H]23)co1 C13H19NO3
C -5.2795 1.6463 -1.6657
N -4.0906 1.4105 -1.2126
C -3.6832 0.3016 -1.9261
O -2.4844 -0.2768 -1.7664
C -1.6708 0.2720 -0.7228
C -0.4041 -0.5394 -0.6704
C -0.6048 -1.9974 -0.2834
O 0.6507 -2.3954 0.2320
C 1.0841 -1.3290 1.0720
C 2.5728 -1.4861 1.2899
C 3.1808 -0.4173 2.1982
C 3.5945 0.8569 1.4696
C 2.4545 1.6628 0.8579
C 1.6221 0.9144 -0.1821
C 0.5729 -0.0236 0.4045
C -4.6619 -0.0792 -2.7830
O -5.7041 0.8011 -2.6137
H -5.9518 2.4303 -1.3688
H -1.4674 1.3234 -0.9322
H -2.2096 0.2145 0.2260
H 0.0854 -0.5009 -1.6461
H -0.8572 -2.6483 -1.1154
H -1.3829 -2.0846 0.4879
H 0.5804 -1.4323 2.0435
H 2.7202 -2.4744 1.7269
H 3.0806 -1.4951 0.3232
H 2.4785 -0.1738 3.0023
H 4.0649 -0.8326 2.6839
H 4.2990 0.5881 0.6766
H 4.1415 1.4992 2.1632
H 2.8801 2.5545 0.3936
H 1.7904 2.0182 1.6525
H 1.0925 1.6468 -0.7979
H 2.2755 0.3619 -0.8635
H 0.0096 0.5435 1.1528
H -4.7785 -0.8597 -3.5065

Rotational constants (GHz): 1.273, 0.186, 0.170